# Computed electron affinities of radicals (isolated molecules, 298.15 K, machine-learned potential, ±1.9 kJ/mol)

| radical | anion | electron affinity (kJ/mol) |
| --- | --- | --- |
| OCCC1=N[N]CC1 | OCCC1=N[N-]CC1 | 123.9 |
| [O]CCC1=NNCC1 | [O-]CCC1=NNCC1 | 211.2 |
| O=NOCC(=O)O[CH]C(=O)O | O=NOCC(=O)O[CH-]C(=O)O | 219.8 |
| NCN=CC[O] | NCN=CC[O-] | 225.5 |
| [O]C(=O)COC(=O)CON=O | O=NOCC(=O)OCC(=O)[O-] | 397.0 |